Reaction enthalpies from bond strengths, calculated (gas phase, 298.15 K, bond dissociation enthalpies in kJ/mol, ±2 kJ/mol)

CCC(N)C(=O)OCS + C → CCC(N)C(C)=O + OCS
Broken: C-O in CCC(N)C(=O)OCS 413, C-H in C 438
Formed: C-C in CCC(N)C(C)=O 350, O-H in OCS 442
ΔH = 851 - 792 = 59 kJ/mol